# Reaction energies, computed (gas phase, 298.15 K, ±0.7 kcal/mol)

reaction: type | reaction enthalpy (kcal/mol)
O=CC1CCN(C2CC2)C1 + chlorine, ClCl → O=CC1CCN(C2CC2)C1Cl + hydrogen chloride, Cl: chlorination of a saturated carbon | -35.9
O=CC1CCN(C2CC2)C1 + hydrogen cyanide, C#N → N#CC(O)C1CCN(C2CC2)C1: addition of hydrogen cyanide to the carbonyl group | -17.1